**Calculated geometry (isolated molecules, Å, at the energy minimum)**

10
C3H5ClO
H -0.774 -1.999 -0.308
C 0.461 1.139 -0.456
H 0.653 1.919 -1.177
H 0.427 0.906 1.431
H 0.615 -1.451 0.640
Cl -1.401 -0.683 1.540
C -0.104 -0.024 -0.799
H -0.418 -0.156 -1.822
C -0.311 -1.140 0.162
O 0.852 1.489 0.790

Structure: O/C=C\CCl